## Calculated conformers (gas phase, atoms numbered as in the SMILES, hydrogens last, ±0.4 kJ/mol)

### CP(C)c1n[nH]nc1Oc1cnnc([Si](C)(C)C)c1

conformer,shape,ΔE (kJ/mol)
1,C1-P2-C4-N5 134°; N7-C8-O9-C10 125°; C8-O9-C10-C11 169°; N13-C14-Si15-C16 55°,0.00
2,C1-P2-C4-N5 -22°; N7-C8-O9-C10 79°; C8-O9-C10-C11 177°; N13-C14-Si15-C16 -60°,2.34
3,C1-P2-C4-N5 -18°; N7-C8-O9-C10 78°; C8-O9-C10-C11 176°; N13-C14-Si15-C16 61°,2.36
4,C1-P2-C4-N5 67°; N7-C8-O9-C10 -120°; C8-O9-C10-C11 24°; N13-C14-Si15-C16 -177°,3.36
5,C1-P2-C4-N5 -120°; N7-C8-O9-C10 78°; C8-O9-C10-C11 2°; N13-C14-Si15-C16 179°,4.86

### Oc1ccnc(N[C@@H]2CC[C@@H]3CCOC[C@@H]3C2)c1

conformer,shape,ΔE (kJ/mol)
1,H19-O1-C2-C3 0°; N5-C6-N7-C8 -171°; C6-N7-C8-C9 -80°,0.00
2,H19-O1-C2-C3 -1°; N5-C6-N7-C8 -12°; C6-N7-C8-C9 -163°,6.56
3,H19-O1-C2-C3 -179°; N5-C6-N7-C8 -11°; C6-N7-C8-C9 -163°,7.49
4,H19-O1-C2-C3 0°; N5-C6-N7-C8 12°; C6-N7-C8-C9 -83°,12.87
5,H19-O1-C2-C3 0°; N5-C6-N7-C8 -1°; C6-N7-C8-C9 62°,13.14

### Oc1ccnc(N[C@@H]2CC[C@H]3CCOC[C@@H]3C2)c1

conformer,shape,ΔE (kJ/mol)
1,H19-O1-C2-C3 1°; N5-C6-N7-C8 164°; C6-N7-C8-C9 -69°; N7 on C8 equatorial; C12 on C11 equatorial; C15 on C16 equatorial; C10 on C11 equatorial; C17 on C16 equatorial,0.00
2,H19-O1-C2-C3 179°; N5-C6-N7-C8 168°; C6-N7-C8-C9 -151°; N7 on C8 equatorial; C12 on C11 equatorial; C15 on C16 equatorial; C10 on C11 equatorial; C17 on C16 equatorial,2.10
3,H19-O1-C2-C3 0°; N5-C6-N7-C8 9°; C6-N7-C8-C9 59°; N7 on C8 equatorial; C12 on C11 equatorial; C15 on C16 equatorial; C10 on C11 equatorial; C17 on C16 equatorial,9.49
4,H19-O1-C2-C3 180°; N5-C6-N7-C8 158°; C6-N7-C8-C9 79°; N7 on C8 equatorial; C12 on C11 equatorial; C15 on C16 equatorial; C10 on C11 equatorial; C17 on C16 equatorial,15.05

### Oc1ccnc(N[C@@H]2CC[C@H]3CCOC[C@H]3C2)c1

conformer,shape,ΔE (kJ/mol)
1,H19-O1-C2-C3 -1°; N5-C6-N7-C8 -168°; C6-N7-C8-C9 -86°; N7 on C8 equatorial; C12 on C11 equatorial; C15 on C16 axial; C10 on C11 axial; C17 on C16 equatorial,0.00
2,H19-O1-C2-C3 180°; N5-C6-N7-C8 15°; C6-N7-C8-C9 -164°,19.66
3,H19-O1-C2-C3 0°; N5-C6-N7-C8 -4°; C6-N7-C8-C9 -155°,20.20
4,H19-O1-C2-C3 179°; N5-C6-N7-C8 -160°; C6-N7-C8-C9 -176°,20.42
5,H19-O1-C2-C3 180°; N5-C6-N7-C8 11°; C6-N7-C8-C9 63°,24.93

### OC[C@@H](O)Cc1ocnc1CCCc1cnc2c(c1)CCSCC2

conformer,shape,ΔE (kJ/mol)
1,H25-O1-C2-C3 75°; O1-C2-C3-O4 -56°; C2-C3-O4-H29 53°; C2-C3-C5-C6 -53°; C3-C5-C6-O7 89°; hydrogen bond O1-H···N16 2.04 Å; hydrogen bond O4-H···N16 2.20 Å,0.00
2,H25-O1-C2-C3 -51°; O1-C2-C3-O4 59°; C2-C3-O4-H29 -180°; C2-C3-C5-C6 169°; C3-C5-C6-O7 52°,6.38
3,H25-O1-C2-C3 -49°; O1-C2-C3-O4 57°; C2-C3-O4-H29 179°; C2-C3-C5-C6 171°; C3-C5-C6-O7 51°,9.07
4,H25-O1-C2-C3 -52°; O1-C2-C3-O4 60°; C2-C3-O4-H29 -175°; C2-C3-C5-C6 -66°; C3-C5-C6-O7 -86°,17.28
5,H25-O1-C2-C3 -77°; O1-C2-C3-O4 174°; C2-C3-O4-H29 73°; C2-C3-C5-C6 -68°; C3-C5-C6-O7 90°,17.57

### NN[C@@]12CCNC[C@@H](C#Cc3cnnnc3C(N)=O)[C@@H]1CCN2

conformer,shape,ΔE (kJ/mol)
1,H24-N1-N2-C3 -83°; N1-N2-C3-C4 70°; N15-C16-C17-N18 2°; C16-C17-N18-H36 -2°,0.00
2,H24-N1-N2-C3 -77°; N1-N2-C3-C4 170°; N15-C16-C17-N18 -1°; C16-C17-N18-H36 1°,1.15
3,H24-N1-N2-C3 -72°; N1-N2-C3-C4 176°; N15-C16-C17-N18 -3°; C16-C17-N18-H36 179°,2.28
4,H24-N1-N2-C3 150°; N1-N2-C3-C4 57°; N15-C16-C17-N18 1°; C16-C17-N18-H36 180°,5.29
5,H24-N1-N2-C3 -81°; N1-N2-C3-C4 178°; N15-C16-C17-N18 -1°; C16-C17-N18-H36 179°; hydrogen bond N2-H···N6 2.19 Å,6.67